## Bird cut from silicon, H36Si28, heated, 1.5 ps at each temperature, computed

temperature (K),bonds left from before heating,pieces,outcome
300,100%,1,holds its shape
700,100%,1,holds its shape
1100,100%,1,holds its shape
1600,100%,1,holds its shape
2200,100%,1,holds its shape


## Tree cut from potassium bromide, K11Br11

Root-mean-square spreads of the atoms along three axes (Å): as cut 3.8 × 3.2 × 2.5, relaxed 3.2 × 2.1 × 2.1

Energy released: 12.8 eV, ±2%